Enthalpies of isomers (calculated, gas phase, 298.15 K)

C12H23NO3 (±0.03 eV):

| isomer | ΔH relative to the lowest isomer listed (eV) |
| --- | --- |
| CCOCC[C@H]1CCCCCC[C@@H]1[N+](=O)[O-] | 2.040 |
| CO[C@H]1[C@H](O)[C@H](CC2CCC2)[C@H](O)CN1C | 0.590 |
| CCC(=O)[C@H](C)O[C@@H]1CC[C@H](C)C[C@H]1NO | 0.551 |
| C[C@H]1CCCOC[C@@H]2C[C@H](O)OCN[C@]21C | 0.000 |

C11H11NO5 (±0.012 eV):

| isomer | ΔH relative to the lowest isomer listed (eV) |
| --- | --- |
| COCC(=O)/C=C(/O)c1ccc([N+](=O)[O-])cc1 | 0.580 |
| COCC(=O)/C=C(\O)c1ccc([N+](=O)[O-])cc1 | 0.000 |

C8H11ClO3 (±0.01 eV):

| isomer | ΔH relative to the lowest isomer listed (eV) |
| --- | --- |
| C=CO[C@H](/C=C\CCl)OC(C)=O | 0.008 |
| C=CO[C@H](/C=C/CCl)OC(C)=O | 0.000 |

C11H11F3O2Si (±0.012 eV):

| isomer | ΔH relative to the lowest isomer listed (eV) |
| --- | --- |
| O=C(/C=C/[SiH3])OCc1ccc(C(F)(F)F)cc1 | 0.026 |
| O=C(/C=C\[SiH3])OCc1ccc(C(F)(F)F)cc1 | 0.000 |

C8H16N2O (±0.009 eV):

| isomer | ΔH relative to the lowest isomer listed (eV) |
| --- | --- |
| CN(C)[C@H]1CCC(=O)[C@@H](N)C1 | 0.049 |
| CN(C)[C@H]1CCC(=O)[C@H](N)C1 | 0.000 |

C11H12S (±0.02 eV):

| isomer | ΔH relative to the lowest isomer listed (eV) |
| --- | --- |
| C=C(C)[C@H]1C=C(c2cccs2)C1 | 0.939 |
| CSC1=C[C@H](c2ccccc2)C1 | 0.377 |
| SC1=C[C@H](Cc2ccccc2)C1 | 0.369 |
| CS[C@H]1C=C(c2ccccc2)C1 | 0.338 |
| Cc1ccc(C2=C[C@H](S)C2)cc1 | 0.165 |
| C[C@@H]1C=C[C@H](c2cccs2)C=C1 | 0.000 |

C10H11NO2 (±0.01 eV):

| isomer | ΔH relative to the lowest isomer listed (eV) |
| --- | --- |
| O=NOC/C=C\Cc1ccccc1 | 0.062 |
| O=NOC/C=C/Cc1ccccc1 | 0.000 |

C8H12 (±0.008 eV):

| isomer | ΔH relative to the lowest isomer listed (eV) |
| --- | --- |
| C=C(C)C(=C)/C=C\C | 0.042 |
| C=C(C)C(=C)/C=C/C | 0.000 |